## Conformers, calculated (isolated molecules, atoms numbered as in the SMILES, hydrogens last, from a machine-learned potential, ±0.004 eV)

### CC(=O)NCC(=O)/N=C\S(C)(=O)=O

{"conformer": "1", "shape": "C1-C2-N4-C5 -176°; C2-N4-C5-C6 111°; N4-C5-C6-O7 150°; C5-C6-N8-C9 107°; N8-C9-S10-C11 82°; hydrogen bond N4-H···O12 2.21 Å", "relative_energy_ev": 0.000}
{"conformer": "2", "shape": "C1-C2-N4-C5 -180°; C2-N4-C5-C6 -170°; N4-C5-C6-O7 4°; C5-C6-N8-C9 109°; N8-C9-S10-C11 85°", "relative_energy_ev": 0.063}
{"conformer": "3", "shape": "C1-C2-N4-C5 178°; C2-N4-C5-C6 174°; N4-C5-C6-O7 -5°; C5-C6-N8-C9 -109°; N8-C9-S10-C11 -85°", "relative_energy_ev": 0.063}
{"conformer": "4", "shape": "C1-C2-N4-C5 -177°; C2-N4-C5-C6 90°; N4-C5-C6-O7 139°; C5-C6-N8-C9 -91°; N8-C9-S10-C11 125°", "relative_energy_ev": 0.065}

### CC(=O)NCC(=O)/N=C/[Si](C)(C)C

{"conformer": "1", "shape": "C1-C2-N4-C5 -178°; C2-N4-C5-C6 171°; N4-C5-C6-O7 5°; C5-C6-N8-C9 132°; N8-C9-Si10-C11 115°", "relative_energy_ev": 0.000}
{"conformer": "2", "shape": "C1-C2-N4-C5 177°; C2-N4-C5-C6 -167°; N4-C5-C6-O7 -5°; C5-C6-N8-C9 -130°; N8-C9-Si10-C11 9°", "relative_energy_ev": 0.000}
{"conformer": "3", "shape": "C1-C2-N4-C5 177°; C2-N4-C5-C6 178°; N4-C5-C6-O7 5°; C5-C6-N8-C9 133°; N8-C9-Si10-C11 121°", "relative_energy_ev": 0.001}
{"conformer": "4", "shape": "C1-C2-N4-C5 174°; C2-N4-C5-C6 -61°; N4-C5-C6-O7 162°; C5-C6-N8-C9 120°; N8-C9-Si10-C11 7°", "relative_energy_ev": 0.030}

### CC(=O)NCC(=O)/N=C\[Si](C)(C)C

{"conformer": "1", "shape": "C1-C2-N4-C5 -169°; C2-N4-C5-C6 116°; N4-C5-C6-O7 17°; C5-C6-N8-C9 114°; N8-C9-Si10-C11 95°", "relative_energy_ev": 0.000}
{"conformer": "2", "shape": "C1-C2-N4-C5 -176°; C2-N4-C5-C6 153°; N4-C5-C6-O7 8°; C5-C6-N8-C9 115°; N8-C9-Si10-C11 -158°", "relative_energy_ev": 0.007}
{"conformer": "3", "shape": "C1-C2-N4-C5 -171°; C2-N4-C5-C6 75°; N4-C5-C6-O7 16°; C5-C6-N8-C9 108°; N8-C9-Si10-C11 156°", "relative_energy_ev": 0.016}
{"conformer": "4", "shape": "C1-C2-N4-C5 -166°; C2-N4-C5-C6 81°; N4-C5-C6-O7 -2°; C5-C6-N8-C9 117°; N8-C9-Si10-C11 -51°", "relative_energy_ev": 0.029}

### CC(=O)NCC(=O)/N=C/c1ccc(C#N)cc1

{"conformer": "1", "shape": "C1-C2-N4-C5 -172°; C2-N4-C5-C6 57°; N4-C5-C6-O7 40°; C5-C6-N8-C9 108°; N8-C9-C10-C11 -2°", "relative_energy_ev": 0.000}
{"conformer": "2", "shape": "C1-C2-N4-C5 -174°; C2-N4-C5-C6 59°; N4-C5-C6-O7 -158°; C5-C6-N8-C9 -119°; N8-C9-C10-C11 3°", "relative_energy_ev": 0.013}
{"conformer": "3", "shape": "C1-C2-N4-C5 180°; C2-N4-C5-C6 180°; N4-C5-C6-O7 -1°; C5-C6-N8-C9 -180°; N8-C9-C10-C11 -1°", "relative_energy_ev": 0.040}

### CC(=O)NCC(=O)/N=C\c1ccc(F)cc1

{"conformer": "1", "shape": "C1-C2-N4-C5 169°; C2-N4-C5-C6 -76°; N4-C5-C6-O7 -7°; C5-C6-N8-C9 -106°; N8-C9-C10-C11 -170°", "relative_energy_ev": 0.000}
{"conformer": "2", "shape": "C1-C2-N4-C5 -170°; C2-N4-C5-C6 76°; N4-C5-C6-O7 4°; C5-C6-N8-C9 96°; N8-C9-C10-C11 -179°", "relative_energy_ev": 0.005}
{"conformer": "3", "shape": "C1-C2-N4-C5 177°; C2-N4-C5-C6 -84°; N4-C5-C6-O7 167°; C5-C6-N8-C9 124°; N8-C9-C10-C11 -20°", "relative_energy_ev": 0.100}
{"conformer": "4", "shape": "C1-C2-N4-C5 176°; C2-N4-C5-C6 -84°; N4-C5-C6-O7 166°; C5-C6-N8-C9 122°; N8-C9-C10-C11 164°", "relative_energy_ev": 0.100}

### CC(=O)NCC(=O)/N=C\c1ccc(N)cc1

{"conformer": "1", "shape": "C1-C2-N4-C5 -178°; C2-N4-C5-C6 166°; N4-C5-C6-O7 3°; C5-C6-N8-C9 86°; N8-C9-C10-C11 15°", "relative_energy_ev": 0.000}
{"conformer": "2", "shape": "C1-C2-N4-C5 -180°; C2-N4-C5-C6 170°; N4-C5-C6-O7 5°; C5-C6-N8-C9 85°; N8-C9-C10-C11 16°", "relative_energy_ev": 0.001}
{"conformer": "3", "shape": "C1-C2-N4-C5 -176°; C2-N4-C5-C6 160°; N4-C5-C6-O7 3°; C5-C6-N8-C9 85°; N8-C9-C10-C11 14°", "relative_energy_ev": 0.001}
{"conformer": "4", "shape": "C1-C2-N4-C5 169°; C2-N4-C5-C6 -96°; N4-C5-C6-O7 150°; C5-C6-N8-C9 93°; N8-C9-C10-C11 11°", "relative_energy_ev": 0.039}